Acidities, calculated (isolated molecules, 298.15 K, from a machine-learned potential, ±0.6 kcal/mol):

CS(=O)(=O)c1ccncc1N

ion formed,atom,deprotonation enthalpy (kcal/mol)
CS(=O)(=O)c1ccncc1[NH-],N,346.7
[CH2-]S(=O)(=O)c1ccncc1N,C,356.5

Nc1ccc(C(O)=CC(=O)CBr)cc1

ion formed,atom,deprotonation enthalpy (kcal/mol)
Nc1ccc(C([O-])=CC(=O)CBr)cc1,O,336.0
[NH-]c1ccc(C(O)=CC(=O)CBr)cc1,N,341.3
Nc1ccc(C(O)=CC(=O)[CH-]Br)cc1,C,347.1

CC(=O)SCCc1ccccc1

ion formed,atom,deprotonation enthalpy (kcal/mol)
[CH2-]C(=O)SCCc1ccccc1,C,358.3

CCNC(=O)CCN

ion formed,atom,deprotonation enthalpy (kcal/mol)
CC[N-]C(=O)CCN,N,357.9
CCNC(=O)[CH-]CN,C,375.0

CNC(=O)OCO

ion formed,atom,deprotonation enthalpy (kcal/mol)
CNC(=O)OC[O-],O,351.7
C[N-]C(=O)OCO,N,354.5

CC(=O)OCNc1cccc(C(=O)O)c1

ion formed,atom,deprotonation enthalpy (kcal/mol)
CC(=O)OCNc1cccc(C(=O)[O-])c1,O,339.5
CC(=O)OC[N-]c1cccc(C(=O)O)c1,N,352.2
[CH2-]C(=O)OCNc1cccc(C(=O)O)c1,C,354.6

NC(=O)c1cccc(CCF)c1

ion formed,atom,deprotonation enthalpy (kcal/mol)
[NH-]C(=O)c1cccc(CCF)c1,N,351.1

C#Cc1cccc(C(=O)NCS(C)(=O)=O)c1

ion formed,atom,deprotonation enthalpy (kcal/mol)
C#Cc1cccc(C(=O)[N-]CS(C)(=O)=O)c1,N,333.8
C#Cc1cccc(C(=O)N[CH-]S(C)(=O)=O)c1,C,356.9
C#Cc1cccc(C(=O)NCS([CH2-])(=O)=O)c1,C,357.2
[C-]#Cc1cccc(C(=O)NCS(C)(=O)=O)c1,C,361.4

C=CCC(=O)Nc1cccc(Br)c1

ion formed,atom,deprotonation enthalpy (kcal/mol)
C=CCC(=O)[N-]c1cccc(Br)c1,N,341.4
C=C[CH-]C(=O)Nc1cccc(Br)c1,C,348.8

NCc1c[nH]c2cc(Cc3ccccc3)ccc12

ion formed,atom,deprotonation enthalpy (kcal/mol)
NCc1c[n-]c2cc(Cc3ccccc3)ccc12,N,344.7
[NH-]Cc1c[nH]c2cc(Cc3ccccc3)ccc12,N,392.8

CP(CC(N)=O)c1nc(O)nc(C(F)(F)F)n1

ion formed,atom,deprotonation enthalpy (kcal/mol)
CP(CC(N)=O)c1nc([O-])nc(C(F)(F)F)n1,O,312.1
CP(CC([NH-])=O)c1nc(O)nc(C(F)(F)F)n1,N,346.5
CP([CH-]C(N)=O)c1nc(O)nc(C(F)(F)F)n1,C,348.5

CNC12CCCCC1(NO)CCCS2

ion formed,atom,deprotonation enthalpy (kcal/mol)
CNC12CCCCC1(N[O-])CCCS2,O,370.9
CNC12CCCCC1([N-]O)CCCS2,N,380.6